## Computed reaction enthalpies from bond strengths (isolated molecules, 298.15 K, bond dissociation enthalpies in kJ/mol, ±2 kJ/mol)

ON=Cn1cccc1 + chlorine, ClCl → ON=CCl + Cln1cccc1: ΔH 36.3 kJ/mol
  broken: C-N in ON=Cn1cccc1 371.6, Cl-Cl in chlorine, ClCl 242.0
  formed: C-Cl in ON=CCl 375.8, N-Cl in Cln1cccc1 201.5

ON=Cn1ncnn1 + hydrogen, [H][H] → c1nn[nH]n1 + C=NO: ΔH -46.0 kJ/mol
  broken: N-C in ON=Cn1ncnn1 433.1, H-H in hydrogen, [H][H] 435.4
  formed: N-H in c1nn[nH]n1 474.1, C-H in C=NO 440.4